Isomers of C9H10O3 (computed, gas phase, 298.15 K, machine-learned potential, ±0.9 kJ/mol)

isomer,enthalpy above the lowest of these (kJ/mol)
CC(=O)/C=C/C=C\C=C\C(=O)O,6.1
CC(=O)/C=C/C=C/C=C/C(=O)O,0.0
CC(=O)/C=C/C=C\C=C/C(=O)O,13.9
CC(=O)/C=C/C=C/C=C\C(=O)O,4.3